## Conformers, calculated (gas phase, atoms numbered as in the SMILES, hydrogens last, ±0.004 eV)

### O=C=C(CC(=O)O)CC(F)F

| conformer | shape | energy above the lowest (eV) |
| --- | --- | --- |
| 1 | C2-C3-C4-C5 -96°; C3-C4-C5-O6 13°; C4-C5-O7-H14 -179°; C2-C3-C8-C9 120°; C3-C8-C9-F10 -175° | 0.000 |
| 2 | C2-C3-C4-C5 -117°; C3-C4-C5-O6 -2°; C4-C5-O7-H14 179°; C2-C3-C8-C9 65°; C3-C8-C9-F10 179° | 0.003 |
| 3 | C2-C3-C4-C5 -118°; C3-C4-C5-O6 0°; C4-C5-O7-H14 180°; C2-C3-C8-C9 -103°; C3-C8-C9-F10 60° | 0.016 |
| 4 | C2-C3-C4-C5 115°; C3-C4-C5-O6 -2°; C4-C5-O7-H14 180°; C2-C3-C8-C9 100°; C3-C8-C9-F10 174° | 0.052 |

### O=C=C(CC(=O)O)Cc1ccc(Cl)cc1

| conformer | shape | energy above the lowest (eV) |
| --- | --- | --- |
| 1 | C2-C3-C4-C5 -119°; C3-C4-C5-O6 -2°; C4-C5-O7-H18 179°; C2-C3-C8-C9 -130°; C3-C8-C9-C10 -106° | 0.000 |
| 2 | C2-C3-C4-C5 113°; C3-C4-C5-O6 80°; C4-C5-O7-H18 177°; C2-C3-C8-C9 120°; C3-C8-C9-C10 97° | 0.009 |
| 3 | C2-C3-C4-C5 103°; C3-C4-C5-O6 126°; C4-C5-O7-H18 -180°; C2-C3-C8-C9 -117°; C3-C8-C9-C10 -111° | 0.057 |

### O=C=C(CC(=O)O)OC(F)(F)F

| conformer | shape | energy above the lowest (eV) |
| --- | --- | --- |
| 1 | C2-C3-C4-C5 103°; C3-C4-C5-O6 -20°; C4-C5-O7-H15 178°; C2-C3-O8-C9 91°; C3-O8-C9-F10 56° | 0.000 |
| 2 | C2-C3-C4-C5 86°; C3-C4-C5-O6 -30°; C4-C5-O7-H15 177°; C2-C3-O8-C9 -96°; C3-O8-C9-F10 60° | 0.023 |
| 3 | C2-C3-C4-C5 102°; C3-C4-C5-O6 132°; C4-C5-O7-H15 -179°; C2-C3-O8-C9 -90°; C3-O8-C9-F10 61° | 0.029 |

### O=C=C(CC(=O)O)[N+](=O)[O-]

| conformer | shape | energy above the lowest (eV) |
| --- | --- | --- |
| 1 | C2-C3-C4-C5 103°; C3-C4-C5-O6 -18°; C4-C5-O7-H13 179°; C2-C3-N8-O9 3° | 0.000 |
| 2 | C2-C3-C4-C5 -114°; C3-C4-C5-O6 -155°; C4-C5-O7-H13 180°; C2-C3-N8-O9 178° | 0.032 |
| 3 | C2-C3-C4-C5 -100°; C3-C4-C5-O6 25°; C4-C5-O7-H13 7°; C2-C3-N8-O9 177° | 0.244 |

### O=C=C(CC(F)(F)F)C1CCC1

| conformer | shape | energy above the lowest (eV) |
| --- | --- | --- |
| 1 | C2-C3-C4-C5 106°; C3-C4-C5-F6 61°; C2-C3-C9-C10 119° | 0.000 |
| 2 | C2-C3-C4-C5 -76°; C3-C4-C5-F6 62°; C2-C3-C9-C10 132° | 0.026 |
| 3 | C2-C3-C4-C5 96°; C3-C4-C5-F6 178°; C2-C3-C9-C10 13° | 0.034 |
| 4 | C2-C3-C4-C5 63°; C3-C4-C5-F6 179°; C2-C3-C9-C10 -18° | 0.076 |

### O=C=C(CC(F)(F)F)c1ccco1

| conformer | shape | energy above the lowest (eV) |
| --- | --- | --- |
| 1 | C2-C3-C4-C5 94°; C3-C4-C5-F6 179°; C2-C3-C9-C10 -176° | 0.000 |
| 2 | C2-C3-C4-C5 -102°; C3-C4-C5-F6 -179°; C2-C3-C9-C10 39° | 0.020 |
| 3 | C2-C3-C4-C5 -42°; C3-C4-C5-F6 178°; C2-C3-C9-C10 -175° | 0.064 |